# Reaction enthalpies from bond strengths, calculated (isolated molecules, 298.15 K, bond dissociation enthalpies in kJ/mol, from a machine-learned potential, ±2 kJ/mol)

COP(=O)(CC(C)C)OC + N (ammonia) -> CC(C)N + COP(C)(=O)OC: ΔH 25 kJ/mol
  broken: C-C in COP(=O)(CC(C)C)OC 369, N-H in N (ammonia) 449
  formed: C-N in CC(C)N 360, C-H in COP(C)(=O)OC 433